Relaxed molecules, calculated positions (Å). Atoms in the order of the SMILES, hydrogens last

20
C9H6BrF3O
F 2.929 3.209 0.014
C 2.040 2.279 -0.274
F 2.560 1.469 -1.196
F 0.978 2.872 -0.823
O 1.742 1.639 0.871
C 0.829 0.589 0.880
C 0.676 -0.006 2.127
C -0.203 -1.068 2.260
C -0.923 -1.524 1.161
C -0.773 -0.916 -0.084
C -1.574 -1.410 -1.210
C -1.764 -0.755 -2.356
Br -2.813 -1.457 -3.745
C 0.126 0.150 -0.226
H 1.250 0.367 2.962
H -0.327 -1.541 3.222
H -1.610 -2.352 1.268
H -2.060 -2.367 -1.070
H -1.355 0.217 -2.585
H 0.272 0.604 -1.192

SMILES: FC(F)(F)Oc1cccc(/C=C/Br)c1


16
C5H8O3
C 1.662 -0.416 2.185
O 0.826 -0.020 1.121
C 0.390 -1.129 0.376
C -0.503 -0.717 -0.779
O -0.942 -1.592 -1.503
C -0.785 0.711 -0.958
C -1.569 1.094 -1.975
O -1.919 2.357 -2.272
H 1.965 0.483 2.713
H 2.550 -0.934 1.813
H 1.132 -1.079 2.874
H 1.238 -1.681 -0.045
H -0.180 -1.826 1.002
H -0.355 1.418 -0.263
H -1.994 0.374 -2.659
H -1.520 2.954 -1.633

SMILES: COCC(=O)/C=C/O